Relaxed molecules, calculated positions (Å). Atoms in the order of the SMILES, hydrogens last

atom x y z
C1 3.397 1.012 -1.043
C2 1.890 1.176 -1.100
C3 1.391 2.247 -0.124
C4 1.186 -0.120 -0.786
O5 1.741 -1.126 -0.404
C6 -0.328 -0.139 -1.035
O7 -0.727 0.343 -2.078
C8 -1.234 -0.760 -0.041
C9 -0.785 -1.222 1.197
C10 -1.682 -1.757 2.113
C11 -3.019 -1.821 1.765
F12 -3.887 -2.338 2.643
C13 -3.498 -1.372 0.544
C14 -2.595 -0.836 -0.357
H15 3.885 1.955 -1.284
H16 3.711 0.706 -0.045
H17 3.740 0.252 -1.743
H18 1.569 1.459 -2.106
H19 1.676 1.994 0.898
H20 0.308 2.361 -0.165
H21 1.838 3.208 -0.372
H22 0.264 -1.182 1.444
H23 -1.360 -2.124 3.075
H24 -4.552 -1.445 0.321
H25 -2.924 -0.469 -1.318

Bonds of each atom but hydrogen, with their lengths:
C1: C2 1.517, H15 1.089, H16 1.090, H17 1.089
C2: C1 1.517, C3 1.533, C4 1.508, H18 1.093
C3: C2 1.533, H19 1.091, H20 1.090, H21 1.089
C4: C2 1.508, O5 1.211, C6 1.534
O5: C4 1.211
C6: C4 1.534, O7 1.216, C8 1.481
O7: C6 1.216
C8: C6 1.481, C9 1.396, C14 1.399
C9: C8 1.396, C10 1.389, H22 1.078
C10: C9 1.389, C11 1.383, H23 1.079
C11: C10 1.383, F12 1.339, C13 1.386
F12: C11 1.339
C13: C11 1.386, C14 1.384, H24 1.080
C14: C8 1.399, C13 1.384, H25 1.080

Double bonds: C4=O5, C6=O7
Aromatic bonds: C8:C9, C8:C14, C9:C10, C10:C11, C11:C13, C13:C14

SMILES: CC(C)C(=O)C(=O)c1ccc(F)cc1


atom x y z
C1 -1.245 4.057 0.435
C2 -0.488 2.779 0.206
C3 0.485 2.349 1.104
C4 1.202 1.178 0.877
C5 0.967 0.406 -0.257
C6 1.748 -0.862 -0.516
C7 0.858 -1.980 -1.031
O8 0.870 -2.276 -2.218
N9 0.048 -2.611 -0.135
C10 -0.902 -3.590 -0.622
C11 -0.153 -2.188 1.234
C12 -0.008 0.833 -1.160
C13 -0.723 2.001 -0.928
H14 -2.263 3.983 0.058
H15 -0.763 4.890 -0.079
H16 -1.290 4.302 1.495
H17 0.685 2.933 1.994
H18 1.951 0.862 1.593
H19 2.286 -1.159 0.384
H20 2.481 -0.698 -1.303
H21 -0.639 -3.854 -1.640
H22 -0.874 -4.474 0.013
H23 -1.916 -3.182 -0.607
H24 -1.082 -1.621 1.338
H25 -0.212 -3.068 1.874
H26 0.663 -1.566 1.578
H27 -0.203 0.245 -2.047
H28 -1.478 2.312 -1.638

Bonds of each atom but hydrogen, with their lengths:
C1: C2 1.503, H14 1.088, H15 1.091, H16 1.089
C2: C1 1.503, C3 1.392, C13 1.395
C3: C2 1.392, C4 1.392, H17 1.083
C4: C3 1.392, C5 1.392, H18 1.083
C5: C4 1.392, C6 1.512, C12 1.396
C6: C5 1.512, C7 1.519, H19 1.090, H20 1.088
C7: C6 1.519, O8 1.223, N9 1.363
O8: C7 1.223
N9: C7 1.363, C10 1.448, C11 1.447
C10: N9 1.448, H21 1.084, H22 1.089, H23 1.093
C11: N9 1.447, H24 1.093, H25 1.090, H26 1.082
C12: C5 1.396, C13 1.389, H27 1.082
C13: C2 1.395, C12 1.389, H28 1.082

Double bond: C7=O8
Aromatic bonds: C2:C3, C2:C13, C3:C4, C4:C5, C5:C12, C12:C13

SMILES: Cc1ccc(CC(=O)N(C)C)cc1


atom x y z
N1 -2.689 -0.328 -0.729
C2 -1.758 -0.225 -0.051
C3 -0.536 -0.095 0.743
N4 0.108 1.206 0.638
C5 1.130 0.801 -0.195
O6 1.964 1.393 -0.812
C7 0.726 -0.685 -0.004
O8 0.560 -1.505 -1.098
H9 -0.701 -0.449 1.757
H10 -0.253 2.125 0.837
H11 1.382 -1.194 0.697
H12 0.069 -1.043 -1.784

Bonds of each atom but hydrogen, with their lengths:
N1: C2 1.156
C2: N1 1.156, C3 1.463
C3: C2 1.463, N4 1.455, C7 1.581, H9 1.087
N4: C3 1.455, C5 1.379, H10 1.007
C5: N4 1.379, O6 1.194, C7 1.552
O6: C5 1.194
C7: C3 1.581, C5 1.552, O8 1.377, H11 1.087
O8: C7 1.377, H12 0.962

Double bond: C5=O6
Triple bond: N1#C2

SMILES: N#C[C@@H]1NC(=O)[C@@H]1O


atom x y z
C1 -4.033 1.536 -2.295
C2 -4.487 0.671 -1.153
O3 -5.635 0.639 -0.772
C4 -3.437 -0.195 -0.480
S5 -2.312 0.791 0.531
C6 -0.935 0.937 -0.580
O7 -0.936 0.507 -1.706
C8 0.257 1.622 0.057
C9 1.278 0.588 0.463
C10 1.418 0.209 1.793
C11 2.340 -0.769 2.157
C12 3.137 -1.392 1.202
C13 4.142 -2.441 1.588
C14 2.986 -1.012 -0.134
C15 2.070 -0.037 -0.502
H16 -4.865 2.133 -2.653
H17 -3.646 0.904 -3.096
H18 -3.212 2.179 -1.981
H19 -2.816 -0.705 -1.218
H20 -3.929 -0.905 0.177
H21 -0.062 2.201 0.922
H22 0.671 2.300 -0.689
H23 0.806 0.679 2.552
H24 2.438 -1.048 3.197
H25 5.155 -2.109 1.364
H26 3.972 -3.367 1.039
H27 4.087 -2.662 2.651
H28 3.592 -1.487 -0.894
H29 1.958 0.237 -1.542

Bonds of each atom but hydrogen, with their lengths:
C1: C2 1.503, H16 1.085, H17 1.091, H18 1.089
C2: C1 1.503, O3 1.210, C4 1.518
O3: C2 1.210
C4: C2 1.518, S5 1.806, H19 1.091, H20 1.085
S5: C4 1.806, C6 1.775
C6: S5 1.775, O7 1.205, C8 1.515
O7: C6 1.205
C8: C6 1.515, C9 1.509, H21 1.089, H22 1.090
C9: C8 1.509, C10 1.390, C15 1.396
C10: C9 1.390, C11 1.393, H23 1.082
C11: C10 1.393, C12 1.391, H24 1.081
C12: C11 1.391, C13 1.503, C14 1.397
C13: C12 1.503, H25 1.089, H26 1.090, H27 1.087
C14: C12 1.397, C15 1.387, H28 1.082
C15: C9 1.396, C14 1.387, H29 1.081

Double bonds: C2=O3, C6=O7
Aromatic bonds: C9:C10, C9:C15, C10:C11, C11:C12, C12:C14, C14:C15

SMILES: CC(=O)CSC(=O)Cc1ccc(C)cc1


atom x y z
C1 -1.022 3.583 1.727
C2 -1.942 3.303 0.565
O3 -2.824 4.083 0.255
C4 -1.766 2.059 -0.209
C5 -0.821 1.133 0.036
C6 -0.678 -0.074 -0.742
C7 0.272 -1.002 -0.496
C8 0.376 -2.193 -1.306
C9 1.266 -3.196 -1.177
C10 2.320 -3.256 -0.151
O11 2.545 -2.447 0.718
O12 3.053 -4.382 -0.288
H13 -1.300 4.534 2.170
H14 -1.098 2.795 2.475
H15 0.014 3.624 1.394
H16 -2.472 1.926 -1.020
H17 -0.119 1.275 0.850
H18 -1.378 -0.224 -1.558
H19 0.975 -0.869 0.312
H20 -0.349 -2.281 -2.108
H21 1.233 -4.033 -1.859
H22 3.714 -4.357 0.415

Bonds of each atom but hydrogen, with their lengths:
C1: C2 1.508, H13 1.085, H14 1.089, H15 1.089
C2: C1 1.508, O3 1.218, C4 1.476
O3: C2 1.218
C4: C2 1.476, C5 1.346, H16 1.083
C5: C4 1.346, C6 1.443, H17 1.084
C6: C5 1.443, C7 1.351, H18 1.086
C7: C6 1.351, C8 1.444, H19 1.079
C8: C7 1.444, C9 1.347, H20 1.085
C9: C8 1.347, C10 1.472, H21 1.080
C10: C9 1.472, O11 1.208, O12 1.351
O11: C10 1.208
O12: C10 1.351, H22 0.965

Double bonds: C2=O3, C4=C5, C6=C7, C8=C9, C10=O11

SMILES: CC(=O)/C=C/C=C/C=C\C(=O)O


atom x y z
C1 0.740 -1.400 -2.888
C2 0.359 -0.637 -1.704
C3 0.054 0.006 -0.729
C4 -0.333 0.738 0.480
C5 -1.667 0.174 0.943
O6 -1.844 -0.339 2.018
C7 0.737 0.659 1.564
S8 0.476 1.822 2.927
H9 1.197 -0.751 -3.633
H10 1.453 -2.179 -2.628
H11 -0.133 -1.872 -3.336
H12 -0.508 1.787 0.218
H13 -2.482 0.248 0.204
H14 1.702 0.923 1.137
H15 0.804 -0.353 1.954
H16 -0.556 1.174 3.475

Bonds of each atom but hydrogen, with their lengths:
C1: C2 1.459, H9 1.089, H10 1.088, H11 1.089
C2: C1 1.459, C3 1.207
C3: C2 1.207, C4 1.465
C4: C3 1.465, C5 1.521, C7 1.525, H12 1.095
C5: C4 1.521, O6 1.204, H13 1.103
O6: C5 1.204
C7: C4 1.525, S8 1.811, H14 1.088, H15 1.087
S8: C7 1.811, H16 1.336

Double bond: C5=O6
Triple bond: C2#C3

SMILES: CC#C[C@@H](C=O)CS


atom x y z
O1 -0.216 -1.988 -0.848
C2 -0.736 -0.915 -0.930
C3 -2.163 -0.597 -0.555
C4 -2.245 -0.252 0.915
C5 -1.935 -1.212 1.879
C6 -1.996 -0.907 3.231
C7 -2.372 0.372 3.603
F8 -2.435 0.674 4.911
C9 -2.682 1.350 2.678
C10 -2.613 1.026 1.326
O11 -0.106 0.230 -1.323
N12 1.239 -0.016 -1.696
C13 1.908 1.064 -1.640
C14 3.354 1.035 -2.013
C15 3.838 -0.323 -2.498
O16 3.755 -1.319 -1.502
H17 -2.529 0.232 -1.156
H18 -2.752 -1.486 -0.772
H19 -1.633 -2.203 1.566
H20 -1.758 -1.637 3.989
H21 -2.970 2.334 3.012
H22 -2.851 1.778 0.586
H23 1.446 1.990 -1.306
H24 3.529 1.790 -2.785
H25 3.934 1.343 -1.140
H26 3.281 -0.614 -3.392
H27 4.889 -0.247 -2.769
H28 2.819 -1.503 -1.369

Bonds of each atom but hydrogen, with their lengths:
O1: C2 1.195
C2: O1 1.195, C3 1.509, O11 1.365
C3: C2 1.509, C4 1.512, H17 1.087, H18 1.088
C4: C3 1.512, C5 1.395, C10 1.392
C5: C4 1.395, C6 1.387, H19 1.082
C6: C5 1.387, C7 1.384, H20 1.079
C7: C6 1.384, F8 1.344, C9 1.381
F8: C7 1.344
C9: C7 1.381, C10 1.392, H21 1.078
C10: C4 1.392, C9 1.392, H22 1.082
O11: C2 1.365, N12 1.417
N12: O11 1.417, C13 1.272
C13: N12 1.272, C14 1.494, H23 1.087
C14: C13 1.494, C15 1.521, H24 1.094, H25 1.092
C15: C14 1.521, O16 1.411, H26 1.093, H27 1.088
O16: C15 1.411, H28 0.963

Double bonds: O1=C2, N12=C13
Aromatic bonds: C4:C5, C4:C10, C5:C6, C6:C7, C7:C9, C9:C10

SMILES: O=C(Cc1ccc(F)cc1)O/N=C/CCO


atom x y z
C1 -0.983 -2.656 1.662
C2 -0.754 -1.353 1.434
C3 -1.088 -0.303 2.452
C4 -0.166 -0.940 0.169
C5 0.113 0.332 -0.179
C6 0.695 0.677 -1.454
C7 0.991 1.931 -1.843
C8 1.579 2.179 -3.158
O9 1.873 3.278 -3.579
H10 -0.739 -3.404 0.920
H11 -1.420 -2.996 2.590
H12 -1.520 -0.755 3.342
H13 -1.802 0.417 2.051
H14 -0.197 0.252 2.746
H15 0.060 -1.732 -0.538
H16 -0.101 1.145 0.504
H17 0.904 -0.140 -2.138
H18 0.809 2.790 -1.210
H19 1.746 1.275 -3.773

Bonds of each atom but hydrogen, with their lengths:
C1: C2 1.342, H10 1.081, H11 1.081
C2: C1 1.342, C3 1.500, C4 1.455
C3: C2 1.500, H12 1.088, H13 1.090, H14 1.090
C4: C2 1.455, C5 1.348, H15 1.085
C5: C4 1.348, C6 1.443, H16 1.083
C6: C5 1.443, C7 1.346, H17 1.086
C7: C6 1.346, C8 1.462, H18 1.082
C8: C7 1.462, O9 1.213, H19 1.106
O9: C8 1.213

Double bonds: C1=C2, C4=C5, C6=C7, C8=O9

SMILES: C=C(C)/C=C/C=C/C=O